**Calculated tautomeric equilibria (isolated molecules, 298.15 K, ±0.016 eV)**

tautomer A: tautomer B, ΔH (A to B) (eV), ΔG (A to B) (eV)
C=C(O)CCC(=N)O: CC(=O)CCC(N)=O, -1.064, -1.116
CC(O)=CCC(=N)O: CC(=O)CCC(N)=O, -0.973, -1.010
CC(=O)CC=C(N)O: CC(=O)CCC(N)=O, -0.915, -0.939
C=C(O)CC=C(N)O: CC(=O)CCC(N)=O, -1.549, -1.578
CCCC=[N+]([O-])O: CCCC[N+](=O)[O-], -0.508, -0.502
CC=NCC1CCSC1: C=CNCC1CCSC1, 0.230, 0.268
C=CC(N)=C(O)O: C=CC(N)C(=O)O, -0.598, -0.597
C=CC(=N)C(O)O: C=CC(N)C(=O)O, -0.729, -0.716
CC(=NO)P(C)C: CC(N=O)P(C)C, 0.684, 0.687
OC(O)=NC(F)(F)F: O=C(O)NC(F)(F)F, -0.577, -0.609
C=C(O)OC(N)CCN: CC(=O)OC(N)CCN, -1.115, -1.175
c1cn[nH]n1: c1c[nH]nn1, 0.156, 0.137